Tautomeric equilibria (calculated, isolated molecules, 298.15 K, ±0.6 kcal/mol):

tautomer A,tautomer B,ΔH (A to B) (kcal/mol),ΔG (A to B) (kcal/mol)
N=C1CC=C(Cc2ccccc2)N1,Nc1ccc(Cc2ccccc2)[nH]1,-5.3,-5.9
NC1=NC(Cc2ccccc2)=CC1,Nc1ccc(Cc2ccccc2)[nH]1,-3.1,-3.6